# Bond strengths of COC(C)CC1CC1 (calculated, isolated molecules, 298.15 K, from a machine-learned potential, ±0.5 kcal/mol)

| bond | radicals formed | bond dissociation enthalpy (kcal/mol) |
| --- | --- | --- |
| C-H | COC(C)CC1[CH]C1 + hydrogen atom ([H]) | 108.8 |
| C-H | COC(C)C[C]1CC1 + hydrogen atom ([H]) | 106.3 |
| C-H | [CH2]C(CC1CC1)OC + hydrogen atom ([H]) | 101.8 |
| C-C | [CH2]C(C)OC + [CH]1CC1 | 99.7 |
| C-H | COC(C)[CH]C1CC1 + hydrogen atom ([H]) | 96.9 |
| C-H | CO[C](C)CC1CC1 + hydrogen atom ([H]) | 95.4 |
| C-H | [CH2]OC(C)CC1CC1 + hydrogen atom ([H]) | 95.4 |
| C-C | CO[CH]CC1CC1 + methyl radical ([CH3]) | 86.5 |
| C-O | methoxy radical (C[O]) + C[CH]CC1CC1 | 86.4 |
| C-O | methyl radical ([CH3]) + CC([O])CC1CC1 | 83.9 |
| C-C | C[CH]OC + [CH2]C1CC1 | 82.7 |